Calculated enthalpies of isomers (gas phase, 298.15 K, machine-learned potential, ±1 kJ/mol)

**C6H12BNO2**

| isomer | relative enthalpy (kJ/mol) |
| --- | --- |
| C=C[C@@H](N/C=C\C)B(O)O | 5 |
| C=C[C@@H](N/C=C/C)B(O)O | 0 |

**C8H12O4**

| isomer | relative enthalpy (kJ/mol) |
| --- | --- |
| CC(=O)OCC(=O)/C=C/CCO | 2 |
| CC(=O)OCC(=O)/C=C\CCO | 0 |

**C13H18BrN5O2S**

| isomer | relative enthalpy (kJ/mol) |
| --- | --- |
| CC(C)C[C@@](C)(c1nnc[nH]1)[C@@H](Sc1cnc(Br)[nH]1)C(=O)O | 16 |
| CC(C)C[C@@](C)(c1nnc[nH]1)[C@H](Sc1cnc(Br)[nH]1)C(=O)O | 0 |

**C5H9F3O3**

| isomer | relative enthalpy (kJ/mol) |
| --- | --- |
| COC[C@@H](O)[C@H](O)C(F)(F)F | 2 |
| COC[C@@H](O)[C@@H](O)C(F)(F)F | 0 |

**C13H26N4O3S**

| isomer | relative enthalpy (kJ/mol) |
| --- | --- |
| NN[C@@H]1COCC[C@@H]2SCC[C@@H]([C@H](O)[C@@H]3NCCO3)N[C@H]21 | 7 |
| NN[C@@H]1COCC[C@@H]2SCC[C@@H]([C@@H](O)[C@@H]3NCCO3)N[C@H]21 | 7 |
| NN[C@@H]1COCC[C@@H]2SCC[C@H]([C@@H](O)[C@@H]3NCCO3)N[C@@H]21 | 5 |
| NN[C@@H]1COCC[C@@H]2SCC[C@H]([C@H](O)[C@H]3NCCO3)N[C@H]21 | 0 |

**C11H18N4S2**

| isomer | relative enthalpy (kJ/mol) |
| --- | --- |
| CN[C@@H]1CC[C@H](SC)C[C@@H]1/N=N/c1nccs1 | 5 |
| CN[C@@H]1CC[C@@H](SC)C[C@H]1/N=N/c1nccs1 | 1 |
| CN[C@@H]1CC[C@@H](SC)C[C@@H]1/N=N/c1nccs1 | 0 |